## Computed enthalpies of homolysis (gas phase, 298.15 K, ±2 kJ/mol)

### NCCN=CCC=O

| bond | radicals formed | enthalpy of homolysis (kJ/mol) |
| --- | --- | --- |
| C-C | [CH2]C=NCCN + [CH]=O (formyl radical) | 299.1 |
| C-C | [CH2]N + [CH2]N=CCC=O | 302.1 |
| C-N | [CH2]CN + [N]=CCC=O | 323.8 |
| C-C | [CH]=NCCN + [CH2]C=O | 346.0 |
| C-H | NCCN=C[CH]C=O + [H] (hydrogen atom) | 353.8 |
| C-N | [NH2] (amino radical) + [CH2]CN=CCC=O | 364.8 |
| C-H | NC[CH]N=CCC=O + [H] (hydrogen atom) | 364.9 |
| C-H | NCCN=CC[C]=O + [H] (hydrogen atom) | 371.5 |
| C-H | N[CH]CN=CCC=O + [H] (hydrogen atom) | 382.2 |
| C-H | NCCN=[C]CC=O + [H] (hydrogen atom) | 406.6 |
| N-H | [NH]CCN=CCC=O + [H] (hydrogen atom) | 420.2 |

### N#CCC1CC=CCC1

| bond | radicals formed | enthalpy of homolysis (kJ/mol) |
| --- | --- | --- |
| C-C | [CH2]C#N + [CH]1CC=CCC1 | 348.8 |
| C-H | N#CCC1C[CH]C=CC1 + [H] (hydrogen atom) | 352.0 |
| C-H | N#CCC1[CH]C=CCC1 + [H] (hydrogen atom) | 353.9 |
| C-H | N#C[CH]C1CC=CCC1 + [H] (hydrogen atom) | 391.5 |
| C-H | N#CC[C]1CC=CCC1 + [H] (hydrogen atom) | 411.8 |
| C-H | N#CCC1[CH]CC=CC1 + [H] (hydrogen atom) | 415.9 |
| C-H | N#CCC1CC=[C]CC1 + [H] (hydrogen atom) | 459.5 |
| C-H | N#CCC1C[C]=CCC1 + [H] (hydrogen atom) | 459.7 |
| C-C | [C]#N + [CH2]C1CC=CCC1 | 510.2 |

### CN(C)C1COCC1F

| bond | radicals formed | enthalpy of homolysis (kJ/mol) |
| --- | --- | --- |
| C-N | [CH3] (methyl radical) + C[N]C1COCC1F | 327.7 |
| C-N | C[N]C + FC1[CH]COC1 | 327.8 |
| C-H | CN(C)[C]1COCC1F + [H] (hydrogen atom) | 376.2 |
| C-H | [CH2]N(C)C1COCC1F + [H] (hydrogen atom) | 392.2 |
| C-H | CN(C)C1CO[CH]C1F + [H] (hydrogen atom) | 392.3 |
| C-H | CN(C)C1[CH]OCC1F + [H] (hydrogen atom) | 392.8 |
| C-H | CN(C)C1COC[C]1F + [H] (hydrogen atom) | 422.1 |
| C-F | CN(C)C1[CH]COC1 + [F] (fluorine atom) | 471.9 |

### O=S(=O)(c1ccccc1)c1ccccc1

| bond | radicals formed | enthalpy of homolysis (kJ/mol) |
| --- | --- | --- |
| C-S | O=[S](=O)c1ccccc1 + [c]1ccccc1 (phenyl radical) | 344.4 |
| C-H | O=S(=O)(c1cc[c]cc1)c1ccccc1 + [H] (hydrogen atom) | 472.7 |
| C-H | O=S(=O)(c1c[c]ccc1)c1ccccc1 + [H] (hydrogen atom) | 473.2 |
| C-H | O=S(=O)(c1[c]cccc1)c1ccccc1 + [H] (hydrogen atom) | 478.5 |

### C=Cc1cc(-c2ccccc2)ccn1

| bond | radicals formed | enthalpy of homolysis (kJ/mol) |
| --- | --- | --- |
| C-H | C=[C]c1cc(-c2ccccc2)ccn1 + [H] (hydrogen atom) | 445.0 |
| C-H | C=Cc1cc(-c2ccccc2)c[c]n1 + [H] (hydrogen atom) | 447.2 |
| C-H | [CH]=Cc1cc(-c2ccccc2)ccn1 + [H] (hydrogen atom) | 465.9 |
| C-H | C=Cc1cc(-c2[c]cccc2)ccn1 + [H] (hydrogen atom) | 471.1 |
| C-H | C=Cc1[c]c(-c2ccccc2)ccn1 + [H] (hydrogen atom) | 471.4 |
| C-C | [CH]=C (vinyl radical) + [c]1cc(-c2ccccc2)ccn1 | 471.4 |
| C-H | C=Cc1cc(-c2c[c]ccc2)ccn1 + [H] (hydrogen atom) | 471.7 |
| C-H | C=Cc1cc(-c2cc[c]cc2)ccn1 + [H] (hydrogen atom) | 472.9 |
| C-H | C=Cc1cc(-c2ccccc2)[c]cn1 + [H] (hydrogen atom) | 475.1 |
| C-C | C=Cc1c[c]ccn1 + [c]1ccccc1 (phenyl radical) | 492.7 |

### CSCS(=O)(=O)NCC#N

| bond | radicals formed | enthalpy of homolysis (kJ/mol) |
| --- | --- | --- |
| C-S | [CH2]SC + N#CCN[S](=O)=O | 289.8 |
| N-S | CSC[S](=O)=O + N#CC[NH] | 314.8 |
| C-S | [CH3] (methyl radical) + N#CCNS(=O)(=O)C[S] | 318.8 |
| C-S | C[S] + [CH2]S(=O)(=O)NCC#N | 319.3 |
| C-N | CSCS([NH])(=O)=O + [CH2]C#N | 340.0 |
| C-H | CSCS(=O)(=O)N[CH]C#N + [H] (hydrogen atom) | 366.4 |
| C-H | CS[CH]S(=O)(=O)NCC#N + [H] (hydrogen atom) | 397.3 |
| C-H | [CH2]SCS(=O)(=O)NCC#N + [H] (hydrogen atom) | 401.8 |
| N-H | CSCS(=O)(=O)[N]CC#N + [H] (hydrogen atom) | 439.9 |
| C-C | [CH2]NS(=O)(=O)CSC + [C]#N | 468.5 |

### CN=C(CN)N(C)C

| bond | radicals formed | enthalpy of homolysis (kJ/mol) |
| --- | --- | --- |
| C-N | [CH3] (methyl radical) + CN(C)C(=[N])CN | 307.6 |
| C-N | C[N]C(CN)=NC + [CH3] (methyl radical) | 309.1 |
| C-N | [CH2]C(=NC)N(C)C + [NH2] (amino radical) | 320.5 |
| C-C | CN=[C]N(C)C + [CH2]N | 323.1 |
| C-H | CN=C([CH]N)N(C)C + [H] (hydrogen atom) | 333.1 |
| C-N | CN=[C]CN + C[N]C | 342.7 |
| C-H | [CH2]N=C(CN)N(C)C + [H] (hydrogen atom) | 362.3 |
| C-H | [CH2]N(C)C(CN)=NC + [H] (hydrogen atom) | 378.4 |
| N-H | CN=C(C[NH])N(C)C + [H] (hydrogen atom) | 414.8 |

### CC(=O)CC(=O)Cc1cccs1

| bond | radicals formed | enthalpy of homolysis (kJ/mol) |
| --- | --- | --- |
| C-C | CC(=O)C[C]=O + [CH2]c1cccs1 | 295.7 |
| C-C | C[C]=O (acetyl radical) + [CH2]C(=O)Cc1cccs1 | 327.2 |
| C-C | [CH2]C(C)=O + O=[C]Cc1cccs1 | 332.5 |
| C-H | CC(=O)CC(=O)[CH]c1cccs1 + [H] (hydrogen atom) | 337.2 |
| C-C | [CH3] (methyl radical) + O=[C]CC(=O)Cc1cccs1 | 358.2 |
| C-H | CC(=O)[CH]C(=O)Cc1cccs1 + [H] (hydrogen atom) | 388.7 |
| C-H | [CH2]C(=O)CC(=O)Cc1cccs1 + [H] (hydrogen atom) | 408.5 |
| C-C | [CH2]C(=O)CC(C)=O + [c]1cccs1 | 430.3 |
| C-H | CC(=O)CC(=O)Cc1c[c]cs1 + [H] (hydrogen atom) | 482.9 |
| C-H | CC(=O)CC(=O)Cc1[c]ccs1 + [H] (hydrogen atom) | 485.4 |
| C-H | CC(=O)CC(=O)Cc1cc[c]s1 + [H] (hydrogen atom) | 492.3 |